Enthalpies of isomers (calculated, gas phase, 298.15 K):

C2H3N3O5 (±0.5 kcal/mol):

isomer: enthalpy above the lowest of these (kcal/mol)
O=[N+]([O-])C/C(=N\O)[N+](=O)[O-]: 117.4
NC(=O)N(C(=O)O)[N+](=O)[O-]: 0.0

C15H15F (±0.3 kcal/mol):

CC#C[C@H]1CCC=C[C@H]1c1ccc(F)cc1: 0.7
CC#C[C@H]1CCC=C[C@@H]1c1ccc(F)cc1: 0.0

C15H20 (±0.2 kcal/mol):

c1ccc([C@H]2CCC[C@H](C3CC3)C2)cc1: 1.5
c1ccc([C@H]2CCC[C@@H](C3CC3)C2)cc1: 0.0

C9H18N2O (±0.2 kcal/mol):

C=C[C@H]1C[C@H](N(C)C)CN[C@@H]1O: 1.2
C=C[C@H]1C[C@H](N(C)C)CN[C@H]1O: 0.4
C=C[C@H]1C[C@@H](N(C)C)CN[C@H]1O: 0.3
C=C[C@H]1C[C@@H](N(C)C)CN[C@@H]1O: 0.0

C14H20F2N4OS2 (±0.3 kcal/mol):

O=C(NC1(S)CSC1)c1nncn1C[C@H]1CCCC[C@H]1C(F)F: 1.0
O=C(NC1(S)CSC1)c1nncn1C[C@H]1CCCC[C@@H]1C(F)F: 0.0

C14H22N2O (±0.7 kcal/mol):

CN(C[C@H]1OCCCC[C@H]1N)c1ccccc1: 26.1
OCc1ccncc1CNC1CCCCCC1: 20.1
OCCc1ccncc1CNC1CCCCC1: 12.1
C[C@H]1CCC[C@H]2CCC[C@H](Oc3c[nH]cn3)[C@@H]21: 0.0

C10H19NO4S2 (±0.3 kcal/mol):

CS(=O)(=O)[C@H]1C[C@H](CO)CS[C@@H]2NCOC[C@H]21: 2.5
CS(=O)(=O)[C@H]1C[C@@H](CO)CS[C@H]2NCOC[C@H]12: 2.0
CS(=O)(=O)[C@H]1C[C@H](CO)CS[C@H]2NCOC[C@H]12: 1.8
CS(=O)(=O)[C@H]1C[C@H](CO)CS[C@@H]2NCOC[C@@H]21: 0.0

C12H17NO2Si (±0.3 kcal/mol):

C[Si](C)(C)/C=N/OC(=O)Cc1ccccc1: 0.1
C[Si](C)(C)/C=N\OC(=O)Cc1ccccc1: 0.0